# Bond dissociation enthalpy by substituent, computed (gas phase, 298.15 K, ±1.8 kJ/mol)

| substituent | molecule | product | bond dissociation enthalpy (kJ/mol) |
| --- | --- | --- | --- |
| bromo | [N-]=[N+]=CCCCBr | [CH2]C=[N+]=[N-] + [CH2]CBr | 291.0 |
| methylthio | CSCCCC=[N+]=[N-] | [CH2]CSC + [CH2]C=[N+]=[N-] | 295.6 |
| H | CCCC=[N+]=[N-] | [CH2]C + [CH2]C=[N+]=[N-] | 295.7 |
| methylsulfonyl | CS(=O)(=O)CCCC=[N+]=[N-] | [CH2]CS(C)(=O)=O + [CH2]C=[N+]=[N-] | 296.2 |
| cyclopropyl | [N-]=[N+]=CCCCC1CC1 | [CH2]C=[N+]=[N-] + [CH2]CC1CC1 | 298.3 |
| methoxycarbonyl | COC(=O)CCCC=[N+]=[N-] | [CH2]CC(=O)OC + [CH2]C=[N+]=[N-] | 300.7 |
| fluoro | [N-]=[N+]=CCCCF | [CH2]C=[N+]=[N-] + [CH2]CF | 302.1 |
| nitro | [N-]=[N+]=CCCC[N+](=O)[O-] | [CH2]C=[N+]=[N-] + [CH2]C[N+](=O)[O-] | 304.4 |